Calculated enthalpies of isomers of C9H15BClNO4 (gas phase, 298.15 K, ±0.011 eV)

isomer,relative enthalpy (eV)
C=C[C@H]1[C@H](B(O)O)CC[C@@H](Cl)N1C(=O)OC,0.109
C=C[C@H]1[C@@H](B(O)O)CC[C@H](Cl)N1C(=O)OC,0.110
C=C[C@H]1[C@H](B(O)O)CC[C@H](Cl)N1C(=O)OC,0.143
C=C[C@H]1[C@@H](B(O)O)CC[C@@H](Cl)N1C(=O)OC,0.000